Conformers of C#CC/C=C/[C@H]1C[C@H]1CCl, computed (gas phase, atoms numbered as in the SMILES, hydrogens last, ±0.1 kcal/mol)

conformer: shape, relative energy (kcal/mol)
1: C2-C3-C4-C5 -1°; C4-C5-C6-C7 151°; C7-C8-C9-Cl10 -83°, 0.00
2: C2-C3-C4-C5 121°; C4-C5-C6-C7 21°; C7-C8-C9-Cl10 153°, 0.02
3: C2-C3-C4-C5 -124°; C4-C5-C6-C7 22°; C7-C8-C9-Cl10 153°, 0.33
4: C2-C3-C4-C5 119°; C4-C5-C6-C7 19°; C7-C8-C9-Cl10 -79°, 0.78
5: C2-C3-C4-C5 -122°; C4-C5-C6-C7 152°; C7-C8-C9-Cl10 -84°, 0.86